# Conformers, calculated (gas phase, atoms numbered as in the SMILES, hydrogens last, from a machine-learned potential, ±0.4 kJ/mol)

## N[C@@H]1[C@@H]2NCC[C@@](S)(S(=O)(=O)Nc3nnns3)[C@@H]2CC[C@@H]1/C=N\O

| conformer | shape | relative energy (kJ/mol) |
| --- | --- | --- |
| 1 | H25-N1-C2-C3 -164°; C6-C7-S8-H34 56°; C6-C7-S9-O10 -63°; C7-S9-N12-C13 -92°; S9-N12-C13-N14 158° | 0.00 |
| 2 | H25-N1-C2-C3 -81°; C6-C7-S8-H34 55°; C6-C7-S9-O10 -68°; C7-S9-N12-C13 89°; S9-N12-C13-N14 -160°; hydrogen bond N1-H···O24 2.24 Å; hydrogen bond N4-H···N1 2.30 Å | 4.38 |
| 3 | H25-N1-C2-C3 -78°; C6-C7-S8-H34 52°; C6-C7-S9-O10 -69°; C7-S9-N12-C13 86°; S9-N12-C13-N14 -156° | 13.28 |
| 4 | H25-N1-C2-C3 -79°; C6-C7-S8-H34 34°; C6-C7-S9-O10 45°; C7-S9-N12-C13 84°; S9-N12-C13-N14 -155° | 15.25 |

## N[C@@H]1[C@@H]2NCC[C@](S)(S(=O)(=O)Nc3nnns3)[C@@H]2CC[C@@H]1/C=N/O

| conformer | shape | relative energy (kJ/mol) |
| --- | --- | --- |
| 1 | H25-N1-C2-C3 176°; C6-C7-S8-H34 -40°; C6-C7-S9-O10 -174°; C7-S9-N12-C13 92°; S9-N12-C13-N14 -164°; N1 on C2 equatorial; N4 on C3 axial; C7 on C18 equatorial; C22 on C21 axial; C2 on C3 equatorial; S8 on C7 axial; S9 on C7 equatorial; C19 on C18 axial | 0.00 |
| 2 | H25-N1-C2-C3 -40°; C6-C7-S8-H34 -30°; C6-C7-S9-O10 -174°; C7-S9-N12-C13 -82°; S9-N12-C13-N14 151°; N1 on C2 equatorial; N4 on C3 axial; C7 on C18 equatorial; C22 on C21 axial; C2 on C3 equatorial; S8 on C7 axial; S9 on C7 equatorial; C19 on C18 axial | 0.17 |
| 3 | H25-N1-C2-C3 37°; C6-C7-S8-H34 -53°; C6-C7-S9-O10 63°; C7-S9-N12-C13 91°; S9-N12-C13-N14 -28°; N1 on C2 equatorial; N4 on C3 axial; C7 on C18 equatorial; C22 on C21 axial; C2 on C3 equatorial; S8 on C7 axial; S9 on C7 equatorial; C19 on C18 axial | 18.22 |
| 4 | H25-N1-C2-C3 36°; C6-C7-S8-H34 -71°; C6-C7-S9-O10 70°; C7-S9-N12-C13 -101°; S9-N12-C13-N14 23°; N1 on C2 equatorial; N4 on C3 axial; C7 on C18 equatorial; C22 on C21 axial; C2 on C3 equatorial; S8 on C7 axial; S9 on C7 equatorial; C19 on C18 axial | 26.40 |
| 5 | H25-N1-C2-C3 165°; C6-C7-S8-H34 117°; C6-C7-S9-O10 69°; C7-S9-N12-C13 90°; S9-N12-C13-N14 -142° | 32.22 |

## N[C@@H]1[C@@H](C=O)CC[C@@H]2CNC[C@@]21Br

| conformer | shape | relative energy (kJ/mol) |
| --- | --- | --- |
| 1 | H14-N1-C2-C3 176°; C2-C3-C4-O5 5°; N1 on C2 equatorial; C4 on C3 equatorial; C9 on C8 equatorial; C11 on C12 axial; Br13 on C12 equatorial | 0.00 |
| 2 | H14-N1-C2-C3 175°; C2-C3-C4-O5 4°; N1 on C2 equatorial; C4 on C3 equatorial; C9 on C8 equatorial; C11 on C12 axial; Br13 on C12 equatorial; hydrogen bond N1-H···O5 2.29 Å | 6.98 |
| 3 | H14-N1-C2-C3 63°; C2-C3-C4-O5 -144°; N1 on C2 equatorial; C4 on C3 equatorial; C9 on C8 equatorial; C11 on C12 axial; Br13 on C12 equatorial | 10.83 |
| 4 | H14-N1-C2-C3 -172°; C2-C3-C4-O5 -118°; N1 on C2 equatorial; C4 on C3 equatorial; C9 on C8 equatorial; C11 on C12 axial; Br13 on C12 equatorial | 13.37 |
| 5 | H14-N1-C2-C3 -69°; C2-C3-C4-O5 7°; N1 on C2 equatorial; C4 on C3 equatorial; C9 on C8 equatorial; C11 on C12 axial; Br13 on C12 equatorial | 13.69 |

## N[C@@H]1[C@@H](C=O)CC[C@H]2CNC[C@]21Br

| conformer | shape | relative energy (kJ/mol) |
| --- | --- | --- |
| 1 | H14-N1-C2-C3 -165°; C2-C3-C4-O5 118°; N1 on C2 equatorial; C4 on C3 equatorial; C9 on C8 axial; C11 on C12 equatorial; Br13 on C12 axial | 0.00 |
| 2 | H14-N1-C2-C3 54°; C2-C3-C4-O5 -113°; N1 on C2 equatorial; C4 on C3 equatorial; C9 on C8 axial; C11 on C12 equatorial; Br13 on C12 axial | 2.14 |
| 3 | H14-N1-C2-C3 74°; C2-C3-C4-O5 131° | 3.84 |
| 4 | H14-N1-C2-C3 -60°; C2-C3-C4-O5 0° | 4.01 |
| 5 | H14-N1-C2-C3 -71°; C2-C3-C4-O5 0° | 8.51 |